Computed proton affinities (isolated molecules, 298.15 K, from a machine-learned potential, ±0.5 kcal/mol)

CCCC(COC)C(F)(F)F

ion formed: atom, proton affinity (kcal/mol)
CCCC(C[OH+]C)C(F)(F)F: O, 194.0

N#CC1CN(C=O)CCO1

N#CC1CN(C=[OH+])CCO1: O, 202.2
[NH+]#CC1CN(C=O)CCO1: N, 188.3
N#CC1CN(C=O)CC[OH+]1: O, 175.3